# Effects of one substituent (calculated, gas phase, 298.15 K, ±2 kJ/mol)

## Bond dissociation enthalpy

substituent: molecule, product, bond dissociation enthalpy (kJ/mol)
chloromethyl: CC(C)(C)CN(C=O)CCCl, CC(C)(C)C[N]CCCl + [CH]=O, 388.9
cyanomethyl: CC(C)(C)CN(C=O)CCC#N, CC(C)(C)C[N]CCC#N + [CH]=O, 390.1
vinyl: C=CCN(C=O)CC(C)(C)C, C=CC[N]CC(C)(C)C + [CH]=O, 390.1
carboxymethyl: CC(C)(C)CN(C=O)CCC(=O)O, CC(C)(C)C[N]CCC(=O)O + [CH]=O, 390.5
methoxycarbonyl: COC(=O)CN(C=O)CC(C)(C)C, COC(=O)C[N]CC(C)(C)C + [CH]=O, 396.2

phenyl: CSc1cccc(C(=O)NCc2ccccc2)c1, CSc1cc[c]c(C(=O)NCc2ccccc2)c1 + [H], 466.3
methylthio: CSCNC(=O)c1cccc(SC)c1, CSCNC(=O)c1[c]ccc(SC)c1 + [H], 466.5
ethynyl: C#CCNC(=O)c1cccc(SC)c1, C#CCNC(=O)c1[c]ccc(SC)c1 + [H], 467.1
nitro: CSc1cccc(C(=O)NC[N+](=O)[O-])c1, CSc1cc[c]c(C(=O)NC[N+](=O)[O-])c1 + [H], 468.0
carboxy: CSc1cccc(C(=O)NCC(=O)O)c1, CSc1cc[c]c(C(=O)NCC(=O)O)c1 + [H], 468.1

## Proton affinity

substituent: molecule, product, proton affinity (kJ/mol)
cyano: C#Cc1cc(C#N)[nH]n1, C#Cc1cc(C#N)[nH][nH+]1, 834.5
methylsulfonyl: C#Cc1cc(S(C)(=O)=O)[nH]n1, C#Cc1cc(S(C)(=O)=O)[nH][nH+]1, 860.5
carboxy: C#Cc1cc(C(=O)O)[nH]n1, C#Cc1cc(C(=O)O)[nH][nH+]1, 869.9
bromo: C#Cc1cc(Br)[nH]n1, C#Cc1cc(Br)[nH][nH+]1, 878.3
H: C#Cc1cc[nH]n1, C#Cc1cc[nH][nH+]1, 890.2